Computed positions (Å), displacements from the relaxed shape (Å), forces (eV/Å, ±0.009) and work on the way back, half of force times distance (eV), distorted molecules. Atoms in the order of the SMILES, hydrogens last

# CC(C)C/N=C/CN

22
positions, displacements, forces, work
C -2.130 0.082 2.061 -0.011 -0.021 -0.002 0.709 1.753 -1.167 0.021
C -0.758 0.119 1.378 0.010 0.011 0.017 -0.536 -0.466 -0.659 0.011
C 0.097 1.249 1.876 -0.005 -0.003 0.014 1.061 -0.131 -0.675 0.007
C -0.970 0.207 -0.129 0.003 0.021 0.021 0.304 -0.354 -0.461 0.008
N 0.290 0.042 -0.858 0.003 -0.033 0.003 -0.662 1.854 1.578 0.029
C 0.368 -0.876 -1.683 -0.038 0.002 0.002 1.975 -0.839 -1.146 0.040
C 1.677 -1.072 -2.449 0.005 0.041 0.016 -0.706 -2.493 -0.628 0.058
N 2.789 -0.210 -2.222 0.029 -0.025 0.007 -1.068 1.875 -1.168 0.043
H -2.018 0.011 3.099 -0.023 -0.012 -0.044 0.108 -0.090 1.592 0.036
H -2.732 -0.715 1.724 0.009 0.013 -0.007 -0.675 -0.993 -0.482 0.008
H -2.652 1.035 1.836 0.006 0.005 -0.023 0.155 -0.503 0.168 0.003
H -0.238 -0.823 1.529 0.021 0.015 -0.043 0.053 -0.215 0.291 0.007
H -0.372 2.189 1.661 0.019 -0.019 -0.013 -0.379 0.609 0.125 0.010
H 0.289 1.145 2.925 0.019 -0.023 -0.010 -0.004 0.128 0.671 0.005
H 1.080 1.286 1.366 0.014 0.020 0.009 -0.538 -0.205 0.196 0.005
H -1.670 -0.556 -0.485 0.014 0.033 -0.019 -0.220 -0.117 0.245 0.006
H -1.403 1.168 -0.391 0.007 0.008 -0.001 0.061 0.279 -0.001 -0.001
H -0.406 -1.599 -1.879 0.009 -0.015 -0.010 -0.628 -0.339 -0.164 -0.001
H 1.404 -1.106 -3.520 -0.017 0.002 0.009 0.235 0.296 0.288 0.000
H 2.029 -2.120 -2.278 0.014 0.008 -0.026 -0.423 0.536 0.080 0.002
H 2.982 -0.190 -1.249 0.003 -0.007 -0.008 0.223 0.024 0.990 0.004
H 2.377 0.729 -2.416 -0.056 -0.026 0.002 0.956 -0.608 0.325 0.019

Sum of the work: 0.319 eV. Energy above the relaxed shape: 0.317 eV

# O=C(/C=C/[C@@H](O)[C@H]1CO1)Cc1ccccc1

30
positions, displacements, forces, work
O -2.469 1.831 -0.033 -0.008 -0.009 0.027 0.239 -0.049 -0.328 0.005
C -1.696 1.167 -0.699 -0.017 0.004 -0.004 0.260 -0.525 -0.040 0.003
C -1.329 -0.241 -0.351 -0.002 -0.013 -0.045 -2.081 0.451 2.441 0.056
C -1.939 -0.816 0.732 -0.016 0.001 0.002 1.892 -0.213 -1.866 0.017
C -1.601 -2.212 1.195 0.034 0.001 -0.001 -2.420 -0.105 0.005 0.041
O -0.651 -2.850 0.428 -0.026 -0.001 -0.024 1.379 0.114 0.220 0.021
C -1.289 -2.203 2.666 -0.011 -0.008 -0.005 0.805 0.531 0.074 0.007
C -0.492 -3.227 3.265 -0.002 0.038 -0.004 0.601 -2.517 0.760 0.050
O 0.155 -2.021 2.959 0.042 -0.019 0.031 -0.667 0.676 -0.362 0.026
C -0.981 1.682 -1.936 0.006 -0.017 -0.003 -0.281 1.634 0.186 0.015
C 0.514 1.812 -1.700 0.010 0.027 0.013 0.428 -1.595 -1.246 0.027
C 1.052 2.636 -0.701 0.043 0.014 0.016 -3.342 -0.041 -0.533 0.076
C 2.356 2.734 -0.490 -0.021 0.031 -0.001 4.521 -0.505 0.370 0.055
C 3.283 1.931 -1.245 0.025 -0.013 0.007 -2.168 0.904 0.203 0.032
C 2.746 1.117 -2.236 -0.018 0.013 0.007 1.964 -1.019 -0.882 0.027
C 1.392 1.007 -2.496 -0.001 -0.018 -0.028 -0.621 2.012 2.158 0.048
H -0.601 -0.742 -0.914 -0.014 0.014 -0.021 0.796 -0.649 -0.664 0.003
H -2.655 -0.271 1.295 0.013 -0.017 0.010 -0.564 0.501 0.342 0.006
H -2.552 -2.821 1.087 -0.011 -0.007 0.012 0.815 0.541 0.115 0.006
H 0.201 -2.519 0.779 -0.009 -0.014 -0.013 -0.386 -0.319 -0.387 -0.006
H -1.934 -1.629 3.312 0.001 -0.017 0.005 -0.098 0.215 -0.040 0.002
H -0.577 -3.474 4.347 -0.010 -0.025 0.016 -0.029 0.322 -0.878 0.011
H -0.178 -4.088 2.633 -0.001 0.005 -0.016 -0.287 0.644 0.523 0.002
H -1.189 1.037 -2.785 0.005 0.009 -0.016 0.102 -0.217 0.015 0.001
H -1.408 2.681 -2.176 0.002 0.004 -0.023 0.210 -0.572 0.171 0.003
H 0.356 3.211 -0.098 0.032 0.000 0.021 0.036 0.007 -0.045 0.000
H 2.777 3.381 0.295 0.023 0.024 0.010 -0.411 -0.297 -0.443 0.011
H 4.334 2.014 -1.090 0.011 0.007 -0.013 0.460 -0.043 0.095 -0.002
H 3.457 0.513 -2.862 0.015 0.001 -0.021 -0.766 0.609 0.701 0.013
H 1.026 0.352 -3.238 0.015 -0.020 0.005 -0.388 -0.495 -0.664 0.000

Sum of the work: 0.556 eV. Energy above the relaxed shape: 0.553 eV

# CC(=O)OCOC(=O)CO[N+](=O)[O-]

20
positions, displacements, forces, work
C -1.308 0.971 -2.410 0.016 0.011 0.074 -3.736 -1.535 -5.639 0.247
C -0.542 1.388 -1.376 -0.031 -0.018 -0.063 4.118 1.373 5.505 0.250
O -0.765 2.112 -0.469 0.093 -0.039 -0.028 -2.737 2.647 1.414 0.199
O 0.680 0.851 -1.265 -0.050 0.022 0.080 2.335 -2.606 -4.247 0.257
C 1.565 1.106 -0.256 0.036 0.019 -0.035 -2.083 -3.099 1.124 0.087
O 0.963 0.332 0.866 -0.091 0.001 -0.017 2.615 -1.398 -0.633 0.114
C 1.392 -1.022 0.838 0.020 -0.048 -0.031 -3.497 3.004 2.767 0.150
O 2.158 -1.532 0.138 -0.014 -0.037 -0.008 2.281 -0.995 -2.039 -0.011
C 0.639 -1.763 1.943 0.028 -0.016 0.018 -0.948 -0.053 -1.429 0.026
O -0.510 -1.025 2.426 -0.005 0.035 -0.051 0.350 -0.078 1.767 0.047
N -1.550 -0.839 1.570 -0.031 -0.016 0.047 1.524 -1.919 -4.880 0.123
O -1.338 -1.296 0.399 0.002 -0.032 -0.014 -0.536 0.721 2.210 0.028
O -2.512 -0.273 1.929 -0.074 -0.063 -0.039 -0.438 0.563 1.299 0.027
H -2.302 1.488 -2.506 -0.037 -0.009 -0.011 1.189 -0.432 0.461 0.023
H -0.779 1.109 -3.376 -0.006 -0.019 0.030 -0.180 0.047 0.519 -0.008
H -1.492 -0.109 -2.393 0.014 0.000 0.000 0.072 0.191 0.323 -0.001
H 2.575 0.762 -0.465 0.040 -0.023 0.021 -0.355 -0.181 -0.356 0.009
H 1.502 2.065 0.051 0.049 -0.058 -0.038 0.007 3.091 1.051 0.109
H 0.367 -2.746 1.529 0.042 -0.039 0.026 -0.137 0.452 0.246 0.008
H 1.264 -1.911 2.801 0.006 -0.007 0.014 0.154 0.205 0.536 -0.003

Sum of the work: 1.680 eV. Energy above the relaxed shape: 1.627 eV